Computed hydration of the carbonyl group with O by substituent (gas phase, 298.15 K, ±0.02 eV)

{"substituent": "fluoromethyl", "molecule": "O=C(CCCl)C(O)CF", "product": "OC(CF)C(O)(O)CCCl", "reaction_enthalpy_ev": -0.369}
{"substituent": "methoxycarbonyl", "molecule": "COC(=O)C(O)C(=O)CCCl", "product": "COC(=O)C(O)C(O)(O)CCCl", "reaction_enthalpy_ev": -0.365}
{"substituent": "mercapto", "molecule": "O=C(CCCl)C(O)S", "product": "OC(S)C(O)(O)CCCl", "reaction_enthalpy_ev": -0.337}
{"substituent": "H", "molecule": "O=C(CO)CCCl", "product": "OCC(O)(O)CCCl", "reaction_enthalpy_ev": -0.324}
{"substituent": "2-hydroxyethyl", "molecule": "O=C(CCCl)C(O)CCO", "product": "OCCC(O)C(O)(O)CCCl", "reaction_enthalpy_ev": -0.292}
{"substituent": "chloromethyl", "molecule": "O=C(CCCl)C(O)CCl", "product": "OC(CCl)C(O)(O)CCCl", "reaction_enthalpy_ev": -0.280}